Computed forces (±0.2 kcal/mol/Å), one bond to hydrogen stretched or pressed. Atoms in the order of the SMILES, hydrogens last

molecule	bond	relaxed length (Å)	length (Å)	force on H, away from its neighbour (kcal/mol/Å)	energy above the relaxed shape (kcal/mol)
O=[N+]([O-])[C@H]1CN1c1ccccc1	C8–H16	1.081	1.405	-110.0	24.0
N#C[C@](N)(CC1CC1)Oc1ccccc1	C7–H22	1.078	0.950	154.4	8.8